Geometry of N#CC[C@@H]1CC[C@@H](C2CC2)C1=O, C10H13NO (calculated, isolated molecules, Å, at the energy minimum)

25
N#CC[C@@H]1CC[C@@H](C2CC2)C1=O
C 3.060 -0.312 -1.012
C -1.578 -0.082 0.967
H 0.547 0.698 -1.012
H -3.676 0.343 1.326
C 2.198 -1.291 -1.760
H 3.030 0.724 -1.319
C 1.824 -0.877 -0.369
H 1.980 -1.612 0.410
N -3.232 1.776 -1.436
H -1.127 2.001 0.642
C -3.168 0.997 -0.584
C 0.632 0.845 1.130
H 4.020 -0.651 -0.655
H -1.554 -0.769 1.819
C -0.844 1.206 1.335
H -1.065 1.544 2.345
H -3.369 -0.940 0.151
H 0.986 0.228 1.960
C 0.639 0.016 -0.156
C -0.693 -0.724 -0.104
O -1.021 -1.665 -0.782
H 2.575 -2.291 -1.904
H 1.279 1.718 1.068
H 1.586 -0.916 -2.566
C -3.029 0.032 0.507

Rotational constants (GHz): 1.722, 0.578, 0.537